Bonds broken and formed (calculated, gas phase, 298.15 K, bond dissociation enthalpies in kJ/mol, machine-learned potential, ±1.9 kJ/mol):

CS(=O)(=O)C(Br)CO + [H][H] -> Br + CS(=O)(=O)CCO: ΔH -68.6 kJ/mol
  broken: Br-C in CS(=O)(=O)C(Br)CO 283.9, H-H in [H][H] 435.4
  formed: Br-H in Br 364.7, C-H in CS(=O)(=O)CCO 423.2